# Calculated conformers (isolated molecules, atoms numbered as in the SMILES, hydrogens last, from a machine-learned potential, ±0.004 eV)

## Cl/C=C/C=C\C=C/c1ccncc1

| conformer | shape | ΔE (eV) |
| --- | --- | --- |
| 1 | C2-C3-C4-C5 -180°; C4-C5-C6-C7 -173°; C6-C7-C8-C9 39° | 0.000 |
| 2 | C2-C3-C4-C5 38°; C4-C5-C6-C7 -168°; C6-C7-C8-C9 35° | 0.105 |

## Cl/C=C/C=C\C=C\c1ccncc1

| conformer | shape | ΔE (eV) |
| --- | --- | --- |
| 1 | C2-C3-C4-C5 180°; C4-C5-C6-C7 -180°; C6-C7-C8-C9 176° | 0.000 |
| 2 | C2-C3-C4-C5 42°; C4-C5-C6-C7 -174°; C6-C7-C8-C9 4° | 0.125 |

## ClC/C=C/C=C/C=C/[C@@H]1CO1

| conformer | shape | ΔE (eV) |
| --- | --- | --- |
| 1 | Cl1-C2-C3-C4 -116°; C3-C4-C5-C6 -180°; C5-C6-C7-C8 -179°; C7-C8-C9-C10 -152° | 0.000 |
| 2 | Cl1-C2-C3-C4 116°; C3-C4-C5-C6 -179°; C5-C6-C7-C8 -180°; C7-C8-C9-C10 67° | 0.024 |
| 3 | Cl1-C2-C3-C4 -1°; C3-C4-C5-C6 -179°; C5-C6-C7-C8 -179°; C7-C8-C9-C10 -152° | 0.035 |
| 4 | Cl1-C2-C3-C4 1°; C3-C4-C5-C6 -180°; C5-C6-C7-C8 180°; C7-C8-C9-C10 67° | 0.059 |
| 5 | Cl1-C2-C3-C4 -116°; C3-C4-C5-C6 -180°; C5-C6-C7-C8 27°; C7-C8-C9-C10 68° | 0.157 |